Acidities of C#CCOC(=O)C(N)C1CC1 (calculated, isolated molecules, 298.15 K, ±0.5 kcal/mol)

{"ion_formed": "C#CCOC(=O)[C-](N)C1CC1", "atom": "C", "deprotonation_enthalpy_kcal_per_mol": 365.5}
{"ion_formed": "[C-]#CCOC(=O)C(N)C1CC1", "atom": "C", "deprotonation_enthalpy_kcal_per_mol": 369.8}
{"ion_formed": "C#CCOC(=O)C([NH-])C1CC1", "atom": "N", "deprotonation_enthalpy_kcal_per_mol": 381.7}